## Bond strengths (calculated, gas phase, 298.15 K, ±2 kJ/mol)

### CS(=O)(=O)CC(Cl)Br

| bond | radicals formed | bond dissociation enthalpy (kJ/mol) |
| --- | --- | --- |
| C-H | [CH2]S(=O)(=O)CC(Cl)Br + [H] (hydrogen atom) | 437.0 |
| C-H | CS(=O)(=O)[CH]C(Cl)Br + [H] (hydrogen atom) | 416.4 |
| C-H | CS(=O)(=O)C[C](Cl)Br + [H] (hydrogen atom) | 396.4 |
| C-C | [CH2]S(C)(=O)=O + Cl[CH]Br | 368.4 |
| C-Cl | CS(=O)(=O)C[CH]Br + [Cl] (chlorine atom) | 321.7 |
| C-S | [CH3] (methyl radical) + O=[S](=O)CC(Cl)Br | 301.8 |
| C-S | C[S](=O)=O + [CH2]C(Cl)Br | 284.6 |
| C-Br | CS(=O)(=O)C[CH]Cl + [Br] (bromine atom) | 259.3 |

### CS(=O)C(Br)CC1CCC1

| bond | radicals formed | bond dissociation enthalpy (kJ/mol) |
| --- | --- | --- |
| C-H | [CH2]S(=O)C(Br)CC1CCC1 + [H] (hydrogen atom) | 425.2 |
| C-H | CS(=O)C(Br)CC1[CH]CC1 + [H] (hydrogen atom) | 421.7 |
| C-H | CS(=O)C(Br)CC1C[CH]C1 + [H] (hydrogen atom) | 419.4 |
| C-H | CS(=O)C(Br)C[C]1CCC1 + [H] (hydrogen atom) | 413.7 |
| C-H | CS(=O)C(Br)[CH]C1CCC1 + [H] (hydrogen atom) | 404.4 |
| C-H | CS(=O)[C](Br)CC1CCC1 + [H] (hydrogen atom) | 398.8 |
| C-C | [CH2]C(Br)S(C)=O + [CH]1CCC1 | 379.8 |
| C-C | CS(=O)[CH]Br + [CH2]C1CCC1 | 375.6 |
| C-Br | CS(=O)[CH]CC1CCC1 + [Br] (bromine atom) | 286.6 |
| C-S | [CH3] (methyl radical) + O=[S]C(Br)CC1CCC1 | 230.1 |
| C-S | C[S]=O + Br[CH]CC1CCC1 | 219.1 |

### CS(=O)C(Br)CCC(=O)O

| bond | radicals formed | bond dissociation enthalpy (kJ/mol) |
| --- | --- | --- |
| O-H | CS(=O)C(Br)CCC([O])=O + [H] (hydrogen atom) | 463.0 |
| C-O | CS(=O)C(Br)CC[C]=O + [OH] (hydroxyl radical) | 459.9 |
| C-H | [CH2]S(=O)C(Br)CCC(=O)O + [H] (hydrogen atom) | 426.4 |
| C-H | CS(=O)C(Br)[CH]CC(=O)O + [H] (hydrogen atom) | 407.4 |
| C-H | CS(=O)[C](Br)CCC(=O)O + [H] (hydrogen atom) | 404.5 |
| C-H | CS(=O)C(Br)C[CH]C(=O)O + [H] (hydrogen atom) | 397.9 |
| C-C | [CH2]CC(Br)S(C)=O + O=[C]O | 390.7 |
| C-C | CS(=O)[CH]Br + [CH2]CC(=O)O | 376.6 |
| C-C | [CH2]C(Br)S(C)=O + [CH2]C(=O)O | 359.1 |
| C-Br | CS(=O)[CH]CCC(=O)O + [Br] (bromine atom) | 281.5 |
| C-S | [CH3] (methyl radical) + O=[S]C(Br)CCC(=O)O | 229.7 |
| C-S | C[S]=O + O=C(O)CC[CH]Br | 216.2 |

### CS(=O)C(Br)COc1ccccc1

| bond | radicals formed | bond dissociation enthalpy (kJ/mol) |
| --- | --- | --- |
| C-H | CS(=O)C(Br)COc1cc[c]cc1 + [H] (hydrogen atom) | 475.8 |
| C-H | CS(=O)C(Br)COc1[c]cccc1 + [H] (hydrogen atom) | 472.7 |
| C-H | CS(=O)C(Br)COc1c[c]ccc1 + [H] (hydrogen atom) | 471.6 |
| C-O | CS(=O)C(Br)C[O] + [c]1ccccc1 (phenyl radical) | 426.4 |
| C-H | [CH2]S(=O)C(Br)COc1ccccc1 + [H] (hydrogen atom) | 423.7 |
| C-H | CS(=O)[C](Br)COc1ccccc1 + [H] (hydrogen atom) | 396.4 |
| C-H | CS(=O)C(Br)[CH]Oc1ccccc1 + [H] (hydrogen atom) | 387.5 |
| C-C | CS(=O)[CH]Br + [CH2]Oc1ccccc1 | 360.0 |
| C-Br | CS(=O)[CH]COc1ccccc1 + [Br] (bromine atom) | 287.0 |
| C-O | [CH2]C(Br)S(C)=O + [O]c1ccccc1 (phenoxy radical) | 269.8 |
| C-S | [CH3] (methyl radical) + O=[S]C(Br)COc1ccccc1 | 230.8 |
| C-S | C[S]=O + Br[CH]COc1ccccc1 | 217.6 |

### CS(=O)CC(Br)B(O)O

| bond | radicals formed | bond dissociation enthalpy (kJ/mol) |
| --- | --- | --- |
| B-O | CS(=O)CC(Br)[B]O + [OH] (hydroxyl radical) | 624.5 |
| O-H | CS(=O)CC(Br)B([O])O + [H] (hydrogen atom) | 488.0 |
| C-B | CS(=O)C[CH]Br + O[B]O | 430.3 |
| C-H | [CH2]S(=O)CC(Br)B(O)O + [H] (hydrogen atom) | 423.7 |
| C-H | CS(=O)[CH]C(Br)B(O)O + [H] (hydrogen atom) | 400.8 |
| C-H | CS(=O)C[C](Br)B(O)O + [H] (hydrogen atom) | 365.5 |
| C-C | [CH2]S(C)=O + OB(O)[CH]Br | 350.3 |
| C-Br | CS(=O)C[CH]B(O)O + [Br] (bromine atom) | 255.7 |
| C-S | [CH3] (methyl radical) + O=[S]CC(Br)B(O)O | 238.8 |
| C-S | C[S]=O + [CH2]C(Br)B(O)O | 222.7 |

### CS(=O)CC(Br)Oc1ccccc1

| bond | radicals formed | bond dissociation enthalpy (kJ/mol) |
| --- | --- | --- |
| C-H | CS(=O)CC(Br)Oc1[c]cccc1 + [H] (hydrogen atom) | 478.0 |
| C-H | CS(=O)CC(Br)Oc1cc[c]cc1 + [H] (hydrogen atom) | 474.2 |
| C-H | CS(=O)CC(Br)Oc1c[c]ccc1 + [H] (hydrogen atom) | 472.2 |
| C-H | [CH2]S(=O)CC(Br)Oc1ccccc1 + [H] (hydrogen atom) | 424.2 |
| C-O | CS(=O)CC([O])Br + [c]1ccccc1 (phenyl radical) | 423.6 |
| C-H | CS(=O)[CH]C(Br)Oc1ccccc1 + [H] (hydrogen atom) | 413.9 |
| C-H | CS(=O)C[C](Br)Oc1ccccc1 + [H] (hydrogen atom) | 405.8 |
| C-C | [CH2]S(C)=O + Br[CH]Oc1ccccc1 | 373.7 |
| C-Br | CS(=O)C[CH]Oc1ccccc1 + [Br] (bromine atom) | 279.1 |
| C-O | CS(=O)C[CH]Br + [O]c1ccccc1 (phenoxy radical) | 278.7 |
| C-S | [CH3] (methyl radical) + O=[S]CC(Br)Oc1ccccc1 | 230.8 |
| C-S | C[S]=O + [CH2]C(Br)Oc1ccccc1 | 218.9 |

### CSC(Br)CC(C)=O

| bond | radicals formed | bond dissociation enthalpy (kJ/mol) |
| --- | --- | --- |
| C-H | [CH2]C(=O)CC(Br)SC + [H] (hydrogen atom) | 403.2 |
| C-H | [CH2]SC(Br)CC(C)=O + [H] (hydrogen atom) | 399.7 |
| C-H | CS[C](Br)CC(C)=O + [H] (hydrogen atom) | 386.9 |
| C-H | CSC(Br)[CH]C(C)=O + [H] (hydrogen atom) | 384.1 |
| C-C | CSC(Br)C[C]=O + [CH3] (methyl radical) | 360.2 |
| C-C | [CH2]C(Br)SC + C[C]=O (acetyl radical) | 340.6 |
| C-C | CS[CH]Br + [CH2]C(C)=O | 325.2 |
| C-S | [CH3] (methyl radical) + CC(=O)CC([S])Br | 315.7 |
| C-S | C[S] + CC(=O)C[CH]Br | 301.7 |
| C-Br | CS[CH]CC(C)=O + [Br] (bromine atom) | 265.2 |

### CSCC(Br)C(F)(F)F

| bond | radicals formed | bond dissociation enthalpy (kJ/mol) |
| --- | --- | --- |
| C-F | CSCC(Br)[C](F)F + [F] (fluorine atom) | 516.3 |
| C-H | CSC[C](Br)C(F)(F)F + [H] (hydrogen atom) | 404.5 |
| C-H | [CH2]SCC(Br)C(F)(F)F + [H] (hydrogen atom) | 391.6 |
| C-C | CSC[CH]Br + F[C](F)F | 387.7 |
| C-H | CS[CH]C(Br)C(F)(F)F + [H] (hydrogen atom) | 374.2 |
| C-C | [CH2]SC + FC(F)(F)[CH]Br | 340.5 |
| C-S | [CH3] (methyl radical) + FC(F)(F)C(Br)C[S] | 308.2 |
| C-S | C[S] + [CH2]C(Br)C(F)(F)F | 293.4 |
| C-Br | CSC[CH]C(F)(F)F + [Br] (bromine atom) | 276.2 |